Calculated enthalpies of isomers of C9H9NO2 (isolated molecules, 298.15 K, ±0.2 kcal/mol)

isomer: ΔH relative to the lowest isomer listed (kcal/mol)
CC(=O)[C@H]1O[C@H]1c1ccncc1: 1.7
CC(=O)[C@H]1O[C@@H]1c1ccncc1: 0.0